Calculated electron affinities of radicals (isolated molecules, 298.15 K, ±0.6 kcal/mol)

radical: anion; electron affinity (kcal/mol)
[NH]Cc1cccc(NC(=O)C[N+](=O)[O-])c1: [NH-]Cc1cccc(NC(=O)C[N+](=O)[O-])c1; 30.4
C=CO[C](C=CO)S(C)=O: C=CO[C-](C=CO)S(C)=O; 35.3
C=CC(=O)NC(=O)[CH]C(C)(OC)c1cc[nH]n1: C=CC(=O)NC(=O)[CH-]C(C)(OC)c1cc[nH]n1; 53.9
C#Cc1c[nH]c2cc(S([CH2])(=O)=O)ccc12: C#Cc1c[nH]c2cc(S([CH2-])(=O)=O)ccc12; 54.5
[CH2]S(=O)C(=O)CCC(=O)CCl: [CH2-]S(=O)C(=O)CCC(=O)CCl; 55.5
[CH2]S(=O)C(C=CO)OC=C: C=COC(C=CO)S([CH2-])=O; 57.5
CS(=O)C(=O)C[CH]C(=O)CCl: CS(=O)C(=O)C[CH-]C(=O)CCl; 61.2
C=COC(C=C[O])S(C)=O: C=COC(C=C[O-])S(C)=O; 65.6
CS(=O)C(=O)[CH]CC(=O)CCl: CS(=O)C(=O)[CH-]CC(=O)CCl; 72.8
[C]#Cc1c[nH]c2cc(S(C)(=O)=O)ccc12: [C-]#Cc1c[nH]c2cc(S(C)(=O)=O)ccc12; 73.2
C#CC1=C[N]c2cc(S(C)(=O)=O)ccc21: C#Cc1c[n-]c2cc(S(C)(=O)=O)ccc12; 75.5
NCc1cccc([N]C(=O)C[N+](=O)[O-])c1: NCc1cccc([N-]C(=O)C[N+](=O)[O-])c1; 76.7
[C]#CC1C=CCOO1: [C-]#CC1C=CCOO1; 76.9
C=CC(=O)[N]C(=O)CC(C)(OC)c1cc[nH]n1: C=CC(=O)[N-]C(=O)CC(C)(OC)c1cc[nH]n1; 82.9
C=CC(=O)NC(=O)CC(C)(OC)C1=N[N]C=C1: C=CC(=O)NC(=O)CC(C)(OC)c1cc[n-]n1; 86.2
NCOC(=O)c1cccc(C([O])=O)c1: NCOC(=O)c1cccc(C(=O)[O-])c1; 87.0